# Bond dissociation enthalpy by substituent, computed (isolated molecules, 298.15 K, from a machine-learned potential, ±2 kJ/mol)

substituent: molecule | product | bond dissociation enthalpy (kJ/mol)
tert-butyl: CC(C)(C)N1CC(C(=O)O)CC1=O | CC(C)(C)N1[CH]C(C(=O)O)CC1=O + [H] | 385.9
hydroxy: O=C(O)C1CC(=O)N(O)C1 | O=C(O)C1[CH]N(O)C(=O)C1 + [H] | 389.4
methoxycarbonyl: COC(=O)N1CC(C(=O)O)CC1=O | COC(=O)N1[CH]C(C(=O)O)CC1=O + [H] | 396.9
carbamoyl: NC(=O)N1CC(C(=O)O)CC1=O | NC(=O)N1[CH]C(C(=O)O)CC1=O + [H] | 397.0
trifluoromethyl: O=C(O)C1CC(=O)N(C(F)(F)F)C1 | O=C(O)C1[CH]N(C(F)(F)F)C(=O)C1 + [H] | 397.9

tert-butyl: CC(C)(C)c1c[nH]c2cc(Cl)ccc12 | CC(C)(C)c1c[nH]c2cc(Cl)c[c]c12 + [H] | 468.7
ethyl: CCc1c[nH]c2cc(Cl)ccc12 | CCc1c[nH]c2cc(Cl)c[c]c12 + [H] | 472.8
H: Clc1ccc2cc[nH]c2c1 | Clc1c[c]c2cc[nH]c2c1 + [H] | 473.9
fluoro: Fc1c[nH]c2cc(Cl)ccc12 | Fc1c[nH]c2cc(Cl)c[c]c12 + [H] | 478.0
ethynyl: C#Cc1c[nH]c2cc(Cl)ccc12 | C#Cc1c[nH]c2cc(Cl)c[c]c12 + [H] | 478.3

acetyl: C=Cc1cccc(S(=O)(=O)NCC(C)=O)c1 | C=Cc1cccc(S([NH])(=O)=O)c1 + [CH2]C(C)=O | 367.3
acetamido: C=Cc1cccc(S(=O)(=O)NCNC(C)=O)c1 | C=Cc1cccc(S([NH])(=O)=O)c1 + [CH2]NC(C)=O | 380.9
methyl: C=Cc1cccc(S(=O)(=O)NCC)c1 | C=Cc1cccc(S([NH])(=O)=O)c1 + [CH2]C | 384.8
isopropyl: C=Cc1cccc(S(=O)(=O)NCC(C)C)c1 | C=Cc1cccc(S([NH])(=O)=O)c1 + [CH2]C(C)C | 388.8
nitro: C=Cc1cccc(S(=O)(=O)NC[N+](=O)[O-])c1 | C=Cc1cccc(S([NH])(=O)=O)c1 + [CH2][N+](=O)[O-] | 389.8